# Computed electron affinities of radicals (gas phase, 298.15 K, machine-learned potential, ±0.5 kcal/mol)

radical: anion, electron affinity (kcal/mol)
- COCC(C)[S]: COCC(C)[S-], 51.0
- COOC(C)[CH]C(=O)OC: COOC(C)[CH-]C(=O)OC, 48.0
- COOC(C)C[N]C(C)=O: COOC(C)C[N-]C(C)=O, 64.9
- [CH2]C(=O)NCC(C)OOC: [CH2-]C(=O)NCC(C)OOC, 40.1
- COOC(C)[CH]S(C)(=O)=O: COOC(C)[CH-]S(C)(=O)=O, 58.8
- [CH2]S(=O)(=O)CC(C)OOC: [CH2-]S(=O)(=O)CC(C)OOC, 53.2
- COP(=O)(OC)C(C)[CH]C(N)=O: COP(=O)(OC)C(C)[CH-]C(N)=O, 43.5
- COP(=O)(OC)C(C)CC([NH])=O: COP(=O)(OC)C(C)CC([NH-])=O, 72.4
- COP(=O)(OC)C(C)C[O]: COP(=O)(OC)C(C)C[O-], 55.0